Bond dissociation enthalpies of CC(C)(C)CC(=O)c1cccc(O)c1, computed (gas phase, 298.15 K, from a machine-learned potential, ±2 kJ/mol)

{"bond": "C-H", "radicals_formed": "CC(C)(C)CC(=O)c1cc[c]c(O)c1 + hydrogen atom ([H])", "bond_dissociation_enthalpy_kj_per_mol": 477}
{"bond": "C-H", "radicals_formed": "CC(C)(C)CC(=O)c1[c]c(O)ccc1 + hydrogen atom ([H])", "bond_dissociation_enthalpy_kj_per_mol": 472}
{"bond": "C-H", "radicals_formed": "CC(C)(C)CC(=O)c1c[c]cc(O)c1 + hydrogen atom ([H])", "bond_dissociation_enthalpy_kj_per_mol": 472}
{"bond": "C-H", "radicals_formed": "CC(C)(C)CC(=O)c1[c]ccc(O)c1 + hydrogen atom ([H])", "bond_dissociation_enthalpy_kj_per_mol": 471}
{"bond": "C-O", "radicals_formed": "CC(C)(C)CC(=O)c1c[c]ccc1 + hydroxyl radical ([OH])", "bond_dissociation_enthalpy_kj_per_mol": 468}
{"bond": "C-H", "radicals_formed": "[CH2]C(C)(C)CC(=O)c1cccc(O)c1 + hydrogen atom ([H])", "bond_dissociation_enthalpy_kj_per_mol": 428}
{"bond": "C-C", "radicals_formed": "CC(C)(C)C[C]=O + Oc1c[c]ccc1", "bond_dissociation_enthalpy_kj_per_mol": 406}
{"bond": "C-H", "radicals_formed": "CC(C)(C)[CH]C(=O)c1cccc(O)c1 + hydrogen atom ([H])", "bond_dissociation_enthalpy_kj_per_mol": 387}
{"bond": "O-H", "radicals_formed": "CC(C)(C)CC(=O)c1cccc([O])c1 + hydrogen atom ([H])", "bond_dissociation_enthalpy_kj_per_mol": 371}
{"bond": "C-C", "radicals_formed": "methyl radical ([CH3]) + C[C](C)CC(=O)c1cccc(O)c1", "bond_dissociation_enthalpy_kj_per_mol": 360}
{"bond": "C-C", "radicals_formed": "[CH2]C(C)(C)C + O=[C]c1cccc(O)c1", "bond_dissociation_enthalpy_kj_per_mol": 352}
{"bond": "C-C", "radicals_formed": "tert-butyl radical (C[C](C)C) + [CH2]C(=O)c1cccc(O)c1", "bond_dissociation_enthalpy_kj_per_mol": 336}